Isomers of C13H14N2O, computed (isolated molecules, 298.15 K, ±3 kJ/mol)

isomer: enthalpy above the lowest of these (kJ/mol)
- C=CO[C@H](/C=C/c1ccc(N)cc1)CC#N: 108.7
- CN(/C=C/[C@H]1CO1)Cc1ccc(C#N)cc1: 188.7
- C[C@H](c1cnccn1)c1ccccc1CO: 0.0